# Conformers (computed, gas phase, atoms numbered as in the SMILES, hydrogens last, from a machine-learned potential, ±0.1 kcal/mol)

## CC[C@@]12CC[C@H](/C=N/O)[C@@]1(Br)O[C@@H]2N

{"conformer": "1", "shape": "C1-C2-C3-C4 83°; C5-C6-C7-N8 122°; C7-N8-O9-H26 -179°; O12-C13-N14-H28 72°", "energy_above_the_lowest_kcal_per_mol": 0.00}
{"conformer": "2", "shape": "C1-C2-C3-C4 82°; C5-C6-C7-N8 21°; C7-N8-O9-H26 178°; O12-C13-N14-H28 -55°", "energy_above_the_lowest_kcal_per_mol": 0.68}
{"conformer": "3", "shape": "C1-C2-C3-C4 -156°; C5-C6-C7-N8 123°; C7-N8-O9-H26 -179°; O12-C13-N14-H28 -55°", "energy_above_the_lowest_kcal_per_mol": 1.77}

## CC[C@@]12CC[C@H](/C=N/O)[C@@]1(Br)O[C@H]2N

{"conformer": "1", "shape": "C1-C2-C3-C4 76°; C5-C6-C7-N8 121°; C7-N8-O9-H26 -179°; O12-C13-N14-H28 -75°", "energy_above_the_lowest_kcal_per_mol": 0.00}
{"conformer": "2", "shape": "C1-C2-C3-C4 76°; C5-C6-C7-N8 22°; C7-N8-O9-H26 178°; O12-C13-N14-H28 -76°", "energy_above_the_lowest_kcal_per_mol": 0.74}
{"conformer": "3", "shape": "C1-C2-C3-C4 -23°; C5-C6-C7-N8 121°; C7-N8-O9-H26 -179°; O12-C13-N14-H28 49°", "energy_above_the_lowest_kcal_per_mol": 2.98}

## C[S@@](=O)CCCOc1ccccc1

{"conformer": "1", "shape": "C1-S2-C4-C5 -172°; S2-C4-C5-C6 -66°; C4-C5-C6-O7 -59°; C5-C6-O7-C8 178°; C6-O7-C8-C9 3°", "energy_above_the_lowest_kcal_per_mol": 0.00}
{"conformer": "2", "shape": "C1-S2-C4-C5 -173°; S2-C4-C5-C6 -67°; C4-C5-C6-O7 -61°; C5-C6-O7-C8 179°; C6-O7-C8-C9 179°", "energy_above_the_lowest_kcal_per_mol": 0.00}
{"conformer": "3", "shape": "C1-S2-C4-C5 -174°; S2-C4-C5-C6 176°; C4-C5-C6-O7 60°; C5-C6-O7-C8 -179°; C6-O7-C8-C9 -2°", "energy_above_the_lowest_kcal_per_mol": 0.16}
{"conformer": "4", "shape": "C1-S2-C4-C5 -171°; S2-C4-C5-C6 84°; C4-C5-C6-O7 66°; C5-C6-O7-C8 -177°; C6-O7-C8-C9 1°", "energy_above_the_lowest_kcal_per_mol": 0.74}
{"conformer": "5", "shape": "C1-S2-C4-C5 -172°; S2-C4-C5-C6 -178°; C4-C5-C6-O7 -60°; C5-C6-O7-C8 179°; C6-O7-C8-C9 -179°", "energy_above_the_lowest_kcal_per_mol": 0.96}

## NS(=O)(=O)c1ccccc1OC(=O)[C@@H]1CCCN(C(F)(F)F)CC1

{"conformer": "1", "shape": "H25-N1-S2-O3 40°; N1-S2-C5-C6 89°; C9-C10-O11-C12 -117°; C10-O11-C12-O13 2°; O11-C12-C14-C15 -164°; hydrogen bond N1-H···O13 2.00 Å", "energy_above_the_lowest_kcal_per_mol": 0.00}
{"conformer": "2", "shape": "H25-N1-S2-O3 -58°; N1-S2-C5-C6 88°; C9-C10-O11-C12 -120°; C10-O11-C12-O13 9°; O11-C12-C14-C15 -93°; hydrogen bond N1-H···O13 2.01 Å", "energy_above_the_lowest_kcal_per_mol": 0.10}
{"conformer": "3", "shape": "H25-N1-S2-O3 42°; N1-S2-C5-C6 87°; C9-C10-O11-C12 -121°; C10-O11-C12-O13 11°; O11-C12-C14-C15 -78°; hydrogen bond N1-H···O13 2.01 Å", "energy_above_the_lowest_kcal_per_mol": 1.04}
{"conformer": "4", "shape": "H25-N1-S2-O3 -8°; N1-S2-C5-C6 117°; C9-C10-O11-C12 73°; C10-O11-C12-O13 -3°; O11-C12-C14-C15 80°", "energy_above_the_lowest_kcal_per_mol": 3.52}
{"conformer": "5", "shape": "H25-N1-S2-O3 127°; N1-S2-C5-C6 3°; C9-C10-O11-C12 -80°; C10-O11-C12-O13 4°; O11-C12-C14-C15 -169°", "energy_above_the_lowest_kcal_per_mol": 4.29}